Reaction energies, computed (isolated molecules, 298.15 K, ±2 to 5 kJ/mol):

reaction	type	heat of reaction (kJ/mol)
C#Cc1ccccc1C(O)c1nn[nH]c1Sc1ncsn1 + O[N+](=O)[O-] → C#Cc1cc([N+](=O)[O-])ccc1C(O)c1nn[nH]c1Sc1ncsn1 + O	nitration of the aromatic ring with nitric acid	-134
C#Cc1ccccc1C(O)c1nn[nH]c1Sc1ncsn1 + OO → C#Cc1ccccc1C(O)c1nn[nH]c1S(=O)c1ncsn1 + O	oxidation of the sulfur atom with hydrogen peroxide	-174
C#Cc1ccccc1C(O)c1nn[nH]c1Sc1ncsn1 → C#Cc1ccccc1C(=O)c1nn[nH]c1Sc1ncsn1 + [H][H]	loss of hydrogen from the alcohol	60
C#Cc1ccccc1C(O)c1nn[nH]c1Sc1ncsn1 + ClCl → C#Cc1cc(Cl)ccc1C(O)c1nn[nH]c1Sc1ncsn1 + Cl	chlorination of the aromatic ring	-125
C#Cc1ccccc1C(O)c1nn[nH]c1Sc1ncsn1 + ClCl → C#Cc1ccccc1C(O)(Cl)c1nn[nH]c1Sc1ncsn1 + Cl	chlorination of a saturated carbon	-126
C#Cc1ccccc1C(O)c1nn[nH]c1Sc1ncsn1 + ClCl → C#Cc1cccc(Cl)c1C(O)c1nn[nH]c1Sc1ncsn1 + Cl	chlorination of the aromatic ring	-116
C#Cc1ccccc1C(O)c1nn[nH]c1Sc1ncsn1 + C → C#Cc1ccccc1CO + Cc1nn[nH]c1Sc1ncsn1	exchange of groups with methane	24
C#Cc1ccccc1C(O)c1nn[nH]c1Sc1ncsn1 + O[N+](=O)[O-] → C#Cc1ccc([N+](=O)[O-])cc1C(O)c1nn[nH]c1Sc1ncsn1 + O	nitration of the aromatic ring with nitric acid	-134
CC(C)C=CC=N + [H][H] → CC(C)CCC=N	hydrogenation of the C=C bond	-102
CC(C)C=CC=N + [H][H] → CC(C)C=CCN	hydrogenation of the C=N bond	-78
CC(C)C=CC=N + BrBr → CC(C)C(Br)C(Br)C=N	addition of bromine to the C=C bond	-99
CC(C)C=CC=N + Cl → CC(C)CC(Cl)C=N	addition of hydrogen chloride to the C=C bond	-44
CC(C)C=CC=N + Br → CC(C)CC(Br)C=N	addition of hydrogen bromide to the C=C bond	-50
CC(C)C=CC=N + C → C=CC=N + CC(C)C	exchange of groups with methane	22
CC(C)C=CC=N + C=CC=C → CC(C)C1CC=CCC1C=N	Diels-Alder reaction with 1,3-butadiene	-144
CC(C)C=CC=N + O → CC(C)CC(O)C=N	addition of water to the C=C bond	-36
CC(=O)CCC(C)Cc1ccccc1 + CN → CN=C(C)CCC(C)Cc1ccccc1 + O	imine formation with methylamine	3
CC(=O)CCC(C)Cc1ccccc1 + ClCl → CC(=O)CCC(C)Cc1cccc(Cl)c1 + Cl	chlorination of the aromatic ring	-124
CC(=O)CCC(C)Cc1ccccc1 + O[N+](=O)[O-] → CC(=O)CCC(C)Cc1ccccc1[N+](=O)[O-] + O	nitration of the aromatic ring with nitric acid	-118
CC(=O)CCC(C)Cc1ccccc1 + C → CCCC(C)=O + CCCc1ccccc1	exchange of groups with methane	20
CC(=O)CCC(C)Cc1ccccc1 + ClCl → CC(=O)CCC(C)(Cl)Cc1ccccc1 + Cl	chlorination of a saturated carbon	-139
CC(=O)CCC(C)Cc1ccccc1 + [H][H] → CC(O)CCC(C)Cc1ccccc1	hydrogenation of the C=O bond	-52
CC(=O)CCC(C)Cc1ccccc1 + C → CC=O + CCCC(C)Cc1ccccc1	exchange of groups with methane	43
CC(=O)CCC(C)Cc1ccccc1 + ClCl → CC(=O)CCC(C)C(Cl)c1ccccc1 + Cl	chlorination of a saturated carbon	-126
CC(=O)OCOB(O)O + ClCl → O=C(CCl)OCOB(O)O + Cl	chlorination of a saturated carbon	-91
CC(=O)OCOB(O)O + ClCl → CC(=O)OC(Cl)OB(O)O + Cl	chlorination of a saturated carbon	-120
CC(=O)OCOB(O)O + O → CC(=O)O + OCOB(O)O	hydrolysis of the C(=O)-O bond	10
CC(=O)OCOB(O)O + C → CC + O=COCOB(O)O	exchange of groups with methane	45